Computed proton affinities (isolated molecules, 298.15 K, machine-learned potential, ±2 kJ/mol):

C#CC1CCCC1C=O

| ion formed | atom | proton affinity (kJ/mol) |
| --- | --- | --- |
| C#CC1CCCC1C=[OH+] | O | 831 |

NC(=O)c1ccc(C(N)=O)nn1

| ion formed | atom | proton affinity (kJ/mol) |
| --- | --- | --- |
| NC(=O)c1ccc(C(N)=O)[nH+]n1 | N | 884 |
| NC(=O)c1ccc(C(N)=[OH+])nn1 | O | 857 |

FC(F)(F)c1cc(-c2ccccc2)[nH]n1

| ion formed | atom | proton affinity (kJ/mol) |
| --- | --- | --- |
| FC(F)(F)c1cc(-c2ccccc2)[nH][nH+]1 | N | 876 |